Conformers (computed, gas phase, atoms numbered as in the SMILES, hydrogens last, ±0.1 kcal/mol):

NCCOc1c(Br)cnc(NC(=O)c2ccon2)c1C(F)(F)F:

conformer: shape, ΔE (kcal/mol)
1: H24-N1-C2-C3 -60°; N1-C2-C3-O4 -61°; C2-C3-O4-C5 -179°; C3-O4-C5-C6 72°; N9-C10-N11-C12 125°, 0.00
2: H24-N1-C2-C3 -180°; N1-C2-C3-O4 66°; C2-C3-O4-C5 174°; C3-O4-C5-C6 72°; N9-C10-N11-C12 125°, 0.25
3: H24-N1-C2-C3 59°; N1-C2-C3-O4 -65°; C2-C3-O4-C5 -173°; C3-O4-C5-C6 71°; N9-C10-N11-C12 125°, 0.38
4: H24-N1-C2-C3 61°; N1-C2-C3-O4 -65°; C2-C3-O4-C5 -164°; C3-O4-C5-C6 71°; N9-C10-N11-C12 124°, 0.43
5: H24-N1-C2-C3 62°; N1-C2-C3-O4 64°; C2-C3-O4-C5 -180°; C3-O4-C5-C6 -86°; N9-C10-N11-C12 125°, 2.43

NCCOc1ccc(/C=N/O)c(C#C[C@@H]2C[C@H]3CCCC[C@@H]32)n1:

1: H24-N1-C2-C3 179°; N1-C2-C3-O4 65°; C2-C3-O4-C5 -179°; C3-O4-C5-C6 178°; C7-C8-C9-N10 1°; C16 on C17 equatorial; C15 on C22 equatorial, 0.00
2: H24-N1-C2-C3 -61°; N1-C2-C3-O4 -179°; C2-C3-O4-C5 -81°; C3-O4-C5-C6 178°; C7-C8-C9-N10 -2°; C16 on C17 equatorial; C15 on C22 equatorial, 0.89
3: H24-N1-C2-C3 -175°; N1-C2-C3-O4 -60°; C2-C3-O4-C5 94°; C3-O4-C5-C6 -176°; C7-C8-C9-N10 -1°; C16 on C17 equatorial; C15 on C22 equatorial, 1.52
4: H24-N1-C2-C3 70°; N1-C2-C3-O4 62°; C2-C3-O4-C5 78°; C3-O4-C5-C6 -177°; C7-C8-C9-N10 0°; C16 on C17 equatorial; C15 on C22 equatorial, 1.98
5: H24-N1-C2-C3 -62°; N1-C2-C3-O4 -61°; C2-C3-O4-C5 176°; C3-O4-C5-C6 4°; C7-C8-C9-N10 6°; C16 on C17 equatorial; C15 on C22 equatorial, 4.08

NCCOc1cnc2c(c1C=O)CCC2:

1: H16-N1-C2-C3 178°; N1-C2-C3-O4 66°; C2-C3-O4-C5 -179°; C3-O4-C5-C6 2°; C9-C10-C11-O12 8°, 0.00
2: H16-N1-C2-C3 56°; N1-C2-C3-O4 -63°; C2-C3-O4-C5 179°; C3-O4-C5-C6 0°; C9-C10-C11-O12 5°, 0.31
3: H16-N1-C2-C3 166°; N1-C2-C3-O4 179°; C2-C3-O4-C5 -180°; C3-O4-C5-C6 1°; C9-C10-C11-O12 7°, 1.11
4: H16-N1-C2-C3 -60°; N1-C2-C3-O4 -180°; C2-C3-O4-C5 180°; C3-O4-C5-C6 1°; C9-C10-C11-O12 6°, 1.20
5: H16-N1-C2-C3 -63°; N1-C2-C3-O4 63°; C2-C3-O4-C5 82°; C3-O4-C5-C6 -1°; C9-C10-C11-O12 -9°, 1.39

NCCOc1nc(CCO)[nH]c1Br:

1: H14-N1-C2-C3 -61°; N1-C2-C3-O4 -62°; C2-C3-O4-C5 177°; C3-O4-C5-N6 4°; N6-C7-C8-C9 31°; hydrogen bond O10-H···N6 2.04 Å, 0.00
2: H14-N1-C2-C3 61°; N1-C2-C3-O4 57°; C2-C3-O4-C5 76°; C3-O4-C5-N6 12°; N6-C7-C8-C9 -134°; hydrogen bond N11-H···O10 2.19 Å, 0.55
3: H14-N1-C2-C3 55°; N1-C2-C3-O4 -62°; C2-C3-O4-C5 177°; C3-O4-C5-N6 2°; N6-C7-C8-C9 -143°; hydrogen bond N11-H···O10 2.16 Å, 0.77
4: H14-N1-C2-C3 59°; N1-C2-C3-O4 -180°; C2-C3-O4-C5 180°; C3-O4-C5-N6 1°; N6-C7-C8-C9 30°; hydrogen bond O10-H···N6 2.03 Å, 1.11
5: H14-N1-C2-C3 -170°; N1-C2-C3-O4 -179°; C2-C3-O4-C5 178°; C3-O4-C5-N6 -5°; N6-C7-C8-C9 -29°; hydrogen bond O10-H···N6 2.05 Å, 1.41